Relaxed molecules: computed positions (Å); atoms in the order of the SMILES, hydrogens last

C1: at (1.190, 0.006, 2.124)
C2: at (1.010, -0.473, 0.720)
O3: at (1.358, -1.529, 0.274)
O4: at (0.385, 0.486, -0.031)
C5: at (0.122, 0.128, -1.363)
O6: at (-1.077, -0.616, -1.462)
N7: at (-2.251, 0.190, -1.350)
O8: at (-2.106, 1.383, -1.315)
O9: at (-3.245, -0.470, -1.313)
H10: at (1.808, 0.901, 2.124)
H11: at (0.223, 0.275, 2.544)
H12: at (1.657, -0.773, 2.716)
H13: at (0.873, -0.555, -1.742)
H14: at (0.054, 1.050, -1.927)

Bonds of each atom but hydrogen, with their lengths:
C1: C2 1.494, H10 1.088, H11 1.088, H12 1.084
C2: C1 1.494, O3 1.198, O4 1.369
O3: C2 1.198
O4: C2 1.369, C5 1.404
C5: O4 1.404, O6 1.415, H13 1.084, H14 1.083
O6: C5 1.415, N7 1.428
N7: O6 1.428, O8 1.202, O9 1.194
O8: N7 1.202
O9: N7 1.194

Double bonds: C2=O3, N7=O8

SMILES: CC(=O)OCO[N+](=O)[O-]

N1: at (1.488, -1.671, -1.044)
C2: at (1.578, -1.472, 0.402)
C3: at (0.249, -1.834, 1.065)
C4: at (-0.144, -3.229, 0.606)
O5: at (0.425, -4.265, 0.852)
N6: at (-1.240, -3.099, -0.219)
C7: at (-1.660, -1.789, -0.412)
O8: at (-2.485, -1.448, -1.220)
C9: at (-0.945, -0.950, 0.634)
C10: at (-0.641, 0.474, 0.265)
C11: at (-0.494, 1.414, 1.284)
C12: at (-0.161, 2.734, 1.013)
C13: at (0.023, 3.154, -0.305)
N14: at (0.411, 4.465, -0.588)
C15: at (-0.131, 2.220, -1.330)
C16: at (-0.457, 0.900, -1.050)
H17: at (1.738, -2.621, -1.286)
H18: at (2.131, -1.062, -1.529)
H19: at (2.368, -2.065, 0.870)
H20: at (1.783, -0.421, 0.598)
H21: at (0.384, -1.840, 2.146)
H22: at (-1.610, -3.869, -0.754)
H23: at (-1.648, -0.931, 1.474)
H24: at (-0.645, 1.111, 2.313)
H25: at (-0.051, 3.443, 1.823)
H26: at (0.144, 4.786, -1.504)
H27: at (0.153, 5.134, 0.119)
H28: at (0.003, 2.532, -2.359)
H29: at (-0.572, 0.199, -1.862)

Bonds of each atom but hydrogen, with their lengths:
N1: C2 1.462, H17 1.012, H18 1.010
C2: N1 1.462, C3 1.529, H19 1.093, H20 1.089
C3: C2 1.529, C4 1.520, C9 1.547, H21 1.089
C4: C3 1.520, O5 1.207, N6 1.378
O5: C4 1.207
N6: C4 1.378, C7 1.389, H22 1.008
C7: N6 1.389, O8 1.204, C9 1.520
O8: C7 1.204
C9: C3 1.547, C7 1.520, C10 1.502, H23 1.096
C10: C9 1.502, C11 1.394, C16 1.394
C11: C10 1.394, C12 1.388, H24 1.083
C12: C11 1.388, C13 1.395, H25 1.082
C13: C12 1.395, N14 1.396, C15 1.395
N14: C13 1.396, H26 1.007, H27 1.007
C15: C13 1.395, C16 1.388, H28 1.084
C16: C10 1.394, C15 1.388, H29 1.079

Double bonds: C4=O5, C7=O8
Aromatic bonds: C10:C11, C10:C16, C11:C12, C12:C13, C13:C15, C15:C16

SMILES: NC[C@@H]1C(=O)NC(=O)[C@@H]1c1ccc(N)cc1